# Bond strengths of NC1(CCO)CC2(S)CCCC2S1, calculated (gas phase, 298.15 K, machine-learned potential, ±0.02 eV)

| bond | radicals formed | bond dissociation enthalpy (eV) |
| --- | --- | --- |
| O-H | NC1(CC[O])CC2(S)CCCC2S1 + hydrogen atom ([H]) | 4.673 |
| N-H | [NH]C1(CCO)CC2(S)CCCC2S1 + hydrogen atom ([H]) | 4.481 |
| C-H | NC1([CH]CO)CC2(S)CCCC2S1 + hydrogen atom ([H]) | 4.407 |
| C-H | NC1(CCO)CC2(S)CC[CH]C2S1 + hydrogen atom ([H]) | 4.257 |
| C-H | NC1(CCO)CC2(S)[CH]CCC2S1 + hydrogen atom ([H]) | 4.226 |
| C-H | NC1(CCO)CC2(S)C[CH]CC2S1 + hydrogen atom ([H]) | 4.223 |
| C-H | NC1(CCO)[CH]C2(S)CCCC2S1 + hydrogen atom ([H]) | 4.223 |
| C-O | [CH2]CC1(N)CC2(S)CCCC2S1 + hydroxyl radical ([OH]) | 4.160 |
| C-H | NC1(C[CH]O)CC2(S)CCCC2S1 + hydrogen atom ([H]) | 4.019 |
| C-H | NC1(CCO)CC2(S)CCC[C]2S1 + hydrogen atom ([H]) | 3.935 |
| C-C | [CH2]C1(N)CC2(S)CCCC2S1 + [CH2]O | 3.841 |
| S-H | NC1(CCO)CC2([S])CCCC2S1 + hydrogen atom ([H]) | 3.767 |
| C-C | N[C]1CC2(S)CCCC2S1 + [CH2]CO | 3.622 |
| C-N | amino radical ([NH2]) + OCC[C]1CC2(S)CCCC2S1 | 3.477 |
| C-S | NC1(CCO)C[C]2CCCC2S1 + sulfanyl radical ([SH]) | 3.137 |